Computed conformers of O=C(CCOc1nsnc1[N+](=O)[O-])N[C@@H]1CS[C@H]2NCO[C@H]2C1 (isolated molecules, atoms numbered as in the SMILES, hydrogens last, from a machine-learned potential, ±0.1 kcal/mol)

conformer: shape | relative energy (kcal/mol)
1: O1-C2-C3-C4 95°; C2-C3-C4-O5 66°; C3-C4-O5-C6 -177°; C4-O5-C6-N7 -6°; N9-C10-N11-O12 169°; N14 on C15 equatorial; N19 on C18 equatorial; O21 on C22 axial | 0.00
2: O1-C2-C3-C4 -85°; C2-C3-C4-O5 -69°; C3-C4-O5-C6 111°; C4-O5-C6-N7 12°; N9-C10-N11-O12 170° | 1.05
3: O1-C2-C3-C4 11°; C2-C3-C4-O5 -178°; C3-C4-O5-C6 -180°; C4-O5-C6-N7 1°; N9-C10-N11-O12 -25° | 1.43
4: O1-C2-C3-C4 -26°; C2-C3-C4-O5 -180°; C3-C4-O5-C6 -81°; C4-O5-C6-N7 0°; N9-C10-N11-O12 -177°; N14 on C15 equatorial; N19 on C18 equatorial; O21 on C22 axial | 2.88
5: O1-C2-C3-C4 -7°; C2-C3-C4-O5 -179°; C3-C4-O5-C6 180°; C4-O5-C6-N7 0°; N9-C10-N11-O12 18°; N14 on C15 equatorial; N19 on C18 equatorial; O21 on C22 axial | 3.28